Computed isomers of C17H14N4O2 (gas phase, 298.15 K, ±4 kJ/mol)

| isomer | relative enthalpy (kJ/mol) |
| --- | --- |
| O=CC1([C@H](O)c2ccc3ncncc3c2)Cc2nccnc2C1 | 50 |
| CC(=O)Nc1ccc2ccccc2c1NC(=O)c1ccnnc1 | 0 |